Reaction thermochemistry (computed, isolated molecules, 298.15 K, from a machine-learned potential, ±0.03 eV)

reaction: heat of reaction (eV); ΔG (eV)
Cc1cncc(CO)c1 ⇌ Cc1cncc(C=O)c1 + [H][H]: 0.625; 0.267
Cc1cncc(CO)c1 + O[N+](=O)[O-] ⇌ Cc1cc(CO)cnc1[N+](=O)[O-] + O: -1.206; -1.123
Cc1cncc(Cc2ccccc2)c1 + O[N+](=O)[O-] ⇌ Cc1cncc(Cc2cccc([N+](=O)[O-])c2)c1 + O: -1.330; -1.254
Cc1cncc(Cc2ccccc2)c1 + ClCl ⇌ Cc1cncc(Cc2ccccc2Cl)c1 + Cl: -1.288; -1.253
Cc1cncc(Cl)c1 + ClCl ⇌ Cc1cnc(Cl)c(Cl)c1 + Cl: -1.246; -1.221
Cc1cncc(Cl)c1 + ClCl ⇌ ClCc1cncc(Cl)c1 + Cl: -1.130; -1.088
Cc1cncc(N(C)C)c1 + ClCl ⇌ Cc1cc(N(C)C)cnc1Cl + Cl: -1.374; -1.326
Cc1cncc(N(C)C)c1 + ClCl ⇌ CN(C)c1cncc(CCl)c1 + Cl: -1.176; -1.134
Cc1cncc(N)c1 + O[N+](=O)[O-] ⇌ Cc1cnc([N+](=O)[O-])c(N)c1 + O: -1.369; -1.301
Cc1cncc(N)c1 + ClCl ⇌ Nc1cncc(CCl)c1 + Cl: -1.170; -1.131
Cc1cncc(S(C)(=O)=O)c1 + ClCl ⇌ Cc1cnc(Cl)c(S(C)(=O)=O)c1 + Cl: -1.199; -1.165
Cc1cncc(S(C)(=O)=O)c1 + O[N+](=O)[O-] ⇌ Cc1cc(S(C)(=O)=O)cnc1[N+](=O)[O-] + O: -1.120; -1.044
Cc1cncc(S)c1 + ClCl ⇌ Cc1cncc(S)c1Cl + Cl: -1.296; -1.247
Cc1cncc(S)c1 + O[N+](=O)[O-] ⇌ Cc1cnc([N+](=O)[O-])c(S)c1 + O: -1.172; -1.095
Cc1cncc([N+](=O)[O-])c1 + ClCl ⇌ O=[N+]([O-])c1cncc(CCl)c1 + Cl: -1.104; -1.060
Cc1cncc([N+](=O)[O-])c1 + O[N+](=O)[O-] ⇌ Cc1cnc([N+](=O)[O-])c([N+](=O)[O-])c1 + O: -0.855; -0.793
Clc1cncc(C2CC2)c1 + ClCl ⇌ Clc1cncc(C2CC2Cl)c1 + Cl: -1.172; -1.159
Clc1cncc(C2CC2)c1 + ClCl ⇌ Clc1cncc(C2CC2)c1Cl + Cl: -1.183; -1.159
FC(F)(F)c1cncc(-c2ccccc2)c1 + O[N+](=O)[O-] ⇌ O=[N+]([O-])c1ncc(-c2ccccc2)cc1C(F)(F)F + O: -0.962; -0.897
FC(F)(F)c1cncc(-c2ccccc2)c1 + ClCl ⇌ FC(F)(F)c1cncc(-c2ccccc2)c1Cl + Cl: -1.069; -1.033
FC(F)(F)c1cncc(Br)c1 + O[N+](=O)[O-] ⇌ O=[N+]([O-])c1ncc(Br)cc1C(F)(F)F + O: -0.907; -0.849
FC(F)(F)c1cncc(Br)c1 + ClCl ⇌ FC(F)(F)c1cnc(Cl)c(Br)c1 + Cl: -1.223; -1.197
FC(F)(F)c1cncc(C(F)(F)F)c1 + O[N+](=O)[O-] ⇌ O=[N+]([O-])c1c(C(F)(F)F)cncc1C(F)(F)F + O: -0.660; -0.588
FC(F)(F)c1cncc(C(F)(F)F)c1 + O[N+](=O)[O-] ⇌ O=[N+]([O-])c1ncc(C(F)(F)F)cc1C(F)(F)F + O: -0.881; -0.841